Computed conformers (isolated molecules, atoms numbered as in the SMILES, hydrogens last, from a machine-learned potential, ±0.1 kcal/mol):

**C[C@@]1(Cl)[C@@H](C(N)=O)S[C@@H](O)[C@]1(OC(F)(F)F)S(N)(=O)=O**

| conformer | shape | relative energy (kcal/mol) |
| --- | --- | --- |
| 1 | C2-C4-C5-N6 103°; C4-C5-N6-H25 0°; S8-C9-O10-H28 -144°; C9-C11-O12-C13 -54°; C11-O12-C13-F14 -93° | 0.00 |
| 2 | C2-C4-C5-N6 -88°; C4-C5-N6-H25 6°; S8-C9-O10-H28 5°; C9-C11-O12-C13 -52°; C11-O12-C13-F14 -98° | 0.42 |
| 3 | C2-C4-C5-N6 176°; C4-C5-N6-H25 177°; S8-C9-O10-H28 -142°; C9-C11-O12-C13 -55°; C11-O12-C13-F14 147° | 2.32 |
| 4 | C2-C4-C5-N6 120°; C4-C5-N6-H25 -10°; S8-C9-O10-H28 -170°; C9-C11-O12-C13 -53°; C11-O12-C13-F14 87°; hydrogen bond O10-H···O20 2.09 Å | 3.34 |
| 5 | C2-C4-C5-N6 102°; C4-C5-N6-H25 -179°; S8-C9-O10-H28 -156°; C9-C11-O12-C13 -59°; C11-O12-C13-F14 -80° | 5.59 |

**C[C@@]1(Cl)[C@@H](C(N)=O)S[C@H](O)[C@@]1(OC(F)(F)F)S(N)(=O)=O**

| conformer | shape | relative energy (kcal/mol) |
| --- | --- | --- |
| 1 | C2-C4-C5-N6 135°; C4-C5-N6-H25 -176°; S8-C9-O10-H28 -58°; C9-C11-O12-C13 55°; C11-O12-C13-F14 -147° | 0.00 |
| 2 | C2-C4-C5-N6 137°; C4-C5-N6-H25 -31°; S8-C9-O10-H28 -57°; C9-C11-O12-C13 60°; C11-O12-C13-F14 -154° | 1.68 |
| 3 | C2-C4-C5-N6 -88°; C4-C5-N6-H25 173°; S8-C9-O10-H28 175°; C9-C11-O12-C13 90°; C11-O12-C13-F14 68° | 3.05 |
| 4 | C2-C4-C5-N6 -174°; C4-C5-N6-H25 -175°; S8-C9-O10-H28 -65°; C9-C11-O12-C13 174°; C11-O12-C13-F14 100° | 3.47 |
| 5 | C2-C4-C5-N6 98°; C4-C5-N6-H25 178°; S8-C9-O10-H28 71°; C9-C11-O12-C13 115°; C11-O12-C13-F14 167° | 5.84 |

**CC(=O)N[C@@]12C[C@@H](OC3CC3)[C@@H]1NCS[C@@H]2[C@@H](C)c1ccnnc1**

| conformer | shape | relative energy (kcal/mol) |
| --- | --- | --- |
| 1 | C1-C2-N4-C5 178°; C2-N4-C5-C6 -154°; C6-C7-O8-C9 -169°; C7-O8-C9-C10 -81°; S15-C16-C17-C18 -60° | 0.00 |
| 2 | C1-C2-N4-C5 177°; C2-N4-C5-C6 -160°; C6-C7-O8-C9 176°; C7-O8-C9-C10 -163°; S15-C16-C17-C18 55° | 1.27 |
| 3 | C1-C2-N4-C5 179°; C2-N4-C5-C6 -158°; C6-C7-O8-C9 175°; C7-O8-C9-C10 -98°; S15-C16-C17-C18 56° | 1.52 |
| 4 | C1-C2-N4-C5 172°; C2-N4-C5-C6 66°; C6-C7-O8-C9 -82°; C7-O8-C9-C10 152°; S15-C16-C17-C18 51° | 4.53 |
| 5 | C1-C2-N4-C5 -167°; C2-N4-C5-C6 44°; C6-C7-O8-C9 -81°; C7-O8-C9-C10 92°; S15-C16-C17-C18 -60° | 4.84 |

**CC(=O)N[C@@]12C[C@@H](OC3CC3)[C@@H]1NCS[C@H]2[C@@H](C)c1ccnnc1**

| conformer | shape | relative energy (kcal/mol) |
| --- | --- | --- |
| 1 | C1-C2-N4-C5 -177°; C2-N4-C5-C6 28°; C6-C7-O8-C9 -81°; C7-O8-C9-C10 154°; S15-C16-C17-C18 -174° | 0.00 |
| 2 | C1-C2-N4-C5 177°; C2-N4-C5-C6 26°; C6-C7-O8-C9 -175°; C7-O8-C9-C10 -83°; S15-C16-C17-C18 -61° | 0.01 |
| 3 | C1-C2-N4-C5 -169°; C2-N4-C5-C6 64°; C6-C7-O8-C9 -179°; C7-O8-C9-C10 83°; S15-C16-C17-C18 -63° | 0.31 |
| 4 | C1-C2-N4-C5 -172°; C2-N4-C5-C6 -49°; C6-C7-O8-C9 -74°; C7-O8-C9-C10 158°; S15-C16-C17-C18 173° | 1.04 |

**CC(=O)N[C@@]12C[C@@H](OC3CC3)[C@H]1NCS[C@H]2[C@@H](C)c1ccnnc1**

| conformer | shape | relative energy (kcal/mol) |
| --- | --- | --- |
| 1 | C1-C2-N4-C5 -170°; C2-N4-C5-C6 50°; C6-C7-O8-C9 -76°; C7-O8-C9-C10 -151°; S15-C16-C17-C18 -174°; N4 on C5 axial; C6 on C5 equatorial; C7 on C12 equatorial; C17 on C16 equatorial | 0.00 |
| 2 | C1-C2-N4-C5 -172°; C2-N4-C5-C6 50°; C6-C7-O8-C9 -80°; C7-O8-C9-C10 161°; S15-C16-C17-C18 -175°; N4 on C5 axial; C6 on C5 equatorial; C7 on C12 equatorial; C17 on C16 equatorial | 0.01 |
| 3 | C1-C2-N4-C5 -169°; C2-N4-C5-C6 49°; C6-C7-O8-C9 -76°; C7-O8-C9-C10 -150°; S15-C16-C17-C18 -175°; N4 on C5 axial; C6 on C5 equatorial; C7 on C12 equatorial; C17 on C16 equatorial | 0.25 |
| 4 | C1-C2-N4-C5 -164°; C2-N4-C5-C6 38°; C6-C7-O8-C9 -75°; C7-O8-C9-C10 -150°; S15-C16-C17-C18 63°; N4 on C5 axial; C6 on C5 equatorial; C7 on C12 equatorial; C17 on C16 equatorial; hydrogen bond N4-H···N13 2.22 Å | 0.63 |

**C[C@@]1(Cl)CC[C@@H](C=O)[C@@](CO)(S(C)(=O)=O)N[C@@H](B(O)O)N1**

| conformer | shape | relative energy (kcal/mol) |
| --- | --- | --- |
| 1 | C5-C6-C7-O8 -150°; C6-C9-C10-O11 -160°; C9-C10-O11-H33 -70°; C6-C9-S12-C13 81°; N16-C17-B18-O19 3°; hydrogen bond O11-H···O15 2.04 Å; hydrogen bond N16-H···O19 2.16 Å | 0.00 |
| 2 | C5-C6-C7-O8 -11°; C6-C9-C10-O11 -51°; C9-C10-O11-H33 94°; C6-C9-S12-C13 73°; N16-C17-B18-O19 161°; hydrogen bond N16-H···O20 2.27 Å; hydrogen bond N21-H···O19 2.29 Å | 3.09 |